# Isomers (computed, isolated molecules, 298.15 K)

## C8H13NO2 (±0.009 eV)

| isomer | relative enthalpy (eV) |
| --- | --- |
| CC(=O)CC(=O)/C=C/CCN | 0.000 |
| CC(=O)CC(=O)/C=C\CCN | 0.101 |

## C13H19NO2 (±0.03 eV)

| isomer | relative enthalpy (eV) |
| --- | --- |
| CO/C(Cc1ccc(C)cc1)=N/CCCO | 0.000 |
| C#C[C@H]1CCCC[C@@H]2CCN(C(=O)O)C[C@@H]21 | 0.264 |
| CC(C)c1ccc(C(C)(C)C)c([N+](=O)[O-])c1 | 1.963 |

## C13H18N2OSi (±0.03 eV)

| isomer | relative enthalpy (eV) |
| --- | --- |
| C[Si](C)(C)COC(=N)Cc1ccc(C#N)cc1 | 0.000 |
| COc1ccc(-c2cc([Si](C)(C)C)n[nH]2)cc1 | 0.190 |